Bonds broken and formed, computed (gas phase, 298.15 K, bond dissociation enthalpies in kJ/mol, machine-learned potential, ±3 kJ/mol)

CC(=O)c1cc(C(O)c2cc3c(o2)CCOC3)ccc1C(F)F + hydrogen chloride (Cl) → CC(=O)c1cc(C(O)c2cc3c(o2)CC(Cl)OC3)ccc1C(F)F + hydrogen ([H][H])
Broken: C-H in CC(=O)c1cc(C(O)c2cc3c(o2)CCOC3)ccc1C(F)F 406.0, Cl-H in hydrogen chloride (Cl) 431.1
Formed: C-Cl in CC(=O)c1cc(C(O)c2cc3c(o2)CC(Cl)OC3)ccc1C(F)F 353.0, H-H in hydrogen ([H][H]) 435.4
ΔH = 837.1 - 788.4 = 48.7 kJ/mol